Deprotonation enthalpies (computed, gas phase, 298.15 K, ±0.6 kcal/mol):

**C#CCC(=O)Nc1cccc(C=O)c1**

| ion formed | atom | deprotonation enthalpy (kcal/mol) |
| --- | --- | --- |
| C#CCC(=O)[N-]c1cccc(C=O)c1 | N | 339.7 |
| C#C[CH-]C(=O)Nc1cccc(C=O)c1 | C | 342.7 |
| [C-]#CCC(=O)Nc1cccc(C=O)c1 | C | 358.2 |

**C#CCC(=O)Nc1cccc(CC)c1**

| ion formed | atom | deprotonation enthalpy (kcal/mol) |
| --- | --- | --- |
| C#CCC(=O)[N-]c1cccc(CC)c1 | N | 347.2 |
| C#C[CH-]C(=O)Nc1cccc(CC)c1 | C | 348.5 |
| [C-]#CCC(=O)Nc1cccc(CC)c1 | C | 362.6 |

**C#CCC(=O)Nc1cccc(CO)c1**

| ion formed | atom | deprotonation enthalpy (kcal/mol) |
| --- | --- | --- |
| C#CCC(=O)[N-]c1cccc(CO)c1 | N | 343.5 |
| C#C[CH-]C(=O)Nc1cccc(CO)c1 | C | 345.8 |
| [C-]#CCC(=O)Nc1cccc(CO)c1 | C | 360.8 |
| C#CCC(=O)Nc1cccc(C[O-])c1 | O | 364.5 |

**C#CCC(=O)Nc1cccc(Cl)c1**

| ion formed | atom | deprotonation enthalpy (kcal/mol) |
| --- | --- | --- |
| C#CCC(=O)[N-]c1cccc(Cl)c1 | N | 341.5 |
| C#C[CH-]C(=O)Nc1cccc(Cl)c1 | C | 344.5 |
| [C-]#CCC(=O)Nc1cccc(Cl)c1 | C | 359.5 |

**C#CCC(=O)Nc1cccc(NC(C)=O)c1**

| ion formed | atom | deprotonation enthalpy (kcal/mol) |
| --- | --- | --- |
| C#CCC(=O)[N-]c1cccc(NC(C)=O)c1 | N | 342.9 |
| C#CCC(=O)Nc1cccc([N-]C(C)=O)c1 | N | 346.0 |
| [C-]#CCC(=O)Nc1cccc(NC(C)=O)c1 | C | 360.5 |
| C#CCC(=O)Nc1cccc(NC([CH2-])=O)c1 | C | 363.3 |

**C#CCC(=O)Nc1cccc(OC)c1**

| ion formed | atom | deprotonation enthalpy (kcal/mol) |
| --- | --- | --- |
| C#CCC(=O)[N-]c1cccc(OC)c1 | N | 345.7 |
| C#C[CH-]C(=O)Nc1cccc(OC)c1 | C | 347.2 |
| [C-]#CCC(=O)Nc1cccc(OC)c1 | C | 362.0 |

**C#CCC(=O)Nc1cccc(S(C)(=O)=O)c1**

| ion formed | atom | deprotonation enthalpy (kcal/mol) |
| --- | --- | --- |
| C#CCC(=O)[N-]c1cccc(S(C)(=O)=O)c1 | N | 337.0 |
| C#C[CH-]C(=O)Nc1cccc(S(C)(=O)=O)c1 | C | 340.9 |
| [C-]#CCC(=O)Nc1cccc(S(C)(=O)=O)c1 | C | 357.1 |
| C#CCC(=O)Nc1cccc(S([CH2-])(=O)=O)c1 | C | 360.3 |

**C#Cc1cccc(NC(=O)CC(C)(C)C)c1**

| ion formed | atom | deprotonation enthalpy (kcal/mol) |
| --- | --- | --- |
| C#Cc1cccc([N-]C(=O)CC(C)(C)C)c1 | N | 343.3 |
| C#Cc1cccc(NC(=O)[CH-]C(C)(C)C)c1 | C | 361.6 |
| [C-]#Cc1cccc(NC(=O)CC(C)(C)C)c1 | C | 368.1 |